A relaxed molecule: computed positions (Å); atoms in the order of the SMILES, hydrogens last

O=C(O)C[C@@H]1C=C[C@H](Cl)C=C1

| atom | x (Å) | y (Å) | z (Å) |
| --- | --- | --- | --- |
| O1 | 0.051 | 1.896 | 2.460 |
| C2 | 0.876 | 1.933 | 1.585 |
| O3 | 2.081 | 2.515 | 1.746 |
| C4 | 0.712 | 1.379 | 0.196 |
| C5 | -0.539 | 0.506 | 0.048 |
| C6 | -0.409 | -0.752 | 0.849 |
| C7 | -0.431 | -1.975 | 0.318 |
| C8 | -0.614 | -2.222 | -1.138 |
| Cl9 | 0.858 | -3.086 | -1.779 |
| C10 | -0.825 | -0.985 | -1.939 |
| C11 | -0.792 | 0.234 | -1.403 |
| H12 | 2.096 | 2.861 | 2.647 |
| H13 | 1.609 | 0.821 | -0.070 |
| H14 | 0.666 | 2.235 | -0.483 |
| H15 | -1.376 | 1.085 | 0.452 |
| H16 | -0.287 | -0.634 | 1.918 |
| H17 | -0.315 | -2.848 | 0.946 |
| H18 | -1.411 | -2.942 | -1.313 |
| H19 | -1.000 | -1.117 | -2.997 |
| H20 | -0.950 | 1.096 | -2.041 |

C8 [C@H]: H18, Cl9, C10 anticlockwise seen from C7